**Bonds broken and formed (calculated, gas phase, 298.15 K, bond dissociation enthalpies in kJ/mol, machine-learned potential, ±2 kJ/mol)**

CC(C)C1CCC(=O)C(CO)C1 + C → CC(C)C1CCC(=O)C(C(C)O)C1 + [H][H]: ΔH 43.0 kJ/mol
  broken: C-H in CC(C)C1CCC(=O)C(CO)C1 397.3, C-H in C 438.0
  formed: C-C in CC(C)C1CCC(=O)C(C(C)O)C1 356.9, H-H in [H][H] 435.4

CC(S)CC[N+](=O)[O-] + Cl → CC(Cl)CC[N+](=O)[O-] + S: ΔH 4.8 kJ/mol
  broken: C-S in CC(S)CC[N+](=O)[O-] 311.9, Cl-H in Cl 431.1
  formed: C-Cl in CC(Cl)CC[N+](=O)[O-] 357.7, S-H in S 380.5